Calculated positions (Å), relaxed molecules. Atoms in the order of the SMILES, hydrogens last

atom x y z
O1 0.930 1.397 0.083
C2 0.315 0.378 -0.160
C3 -1.094 0.148 0.301
C4 -1.648 1.337 1.065
O5 -1.740 2.493 0.258
C6 1.022 -0.688 -0.999
O7 2.308 -0.268 -1.334
C8 1.129 -2.014 -0.261
F9 -0.071 -2.651 -0.255
F10 1.477 -1.805 1.033
H11 -1.710 -0.066 -0.576
H12 -1.109 -0.755 0.914
H13 -2.659 1.110 1.396
H14 -1.037 1.524 1.950
H15 -0.841 2.796 0.109
H16 0.426 -0.867 -1.901
H17 2.423 0.591 -0.904
H18 1.874 -2.660 -0.718

Bonds of each atom but hydrogen, with their lengths:
O1: C2 1.215
C2: O1 1.215, C3 1.500, C6 1.530
C3: C2 1.500, C4 1.518, H11 1.093, H12 1.092
C4: C3 1.518, O5 1.413, H13 1.088, H14 1.092
O5: C4 1.413, H15 0.960
C6: C2 1.530, O7 1.394, C8 1.521, H16 1.096
O7: C6 1.394, H17 0.967
C8: C6 1.521, F9 1.359, F10 1.356, H18 1.087
F9: C8 1.359
F10: C8 1.356

Double bond: O1=C2

SMILES: O=C(CCO)[C@@H](O)C(F)F


atom x y z
C1 -0.743 -1.706 -1.351
S2 -0.313 -1.105 0.283
O3 1.006 -1.674 0.638
C4 0.005 0.626 -0.243
F5 0.780 0.659 -1.376
C6 0.775 1.329 0.863
C7 -0.067 1.551 2.035
N8 -0.762 1.725 2.942
H9 -0.959 -2.764 -1.233
H10 -1.630 -1.181 -1.704
H11 0.101 -1.556 -2.017
H12 -0.957 1.096 -0.456
H13 1.128 2.287 0.486
H14 1.634 0.714 1.134

Bonds of each atom but hydrogen, with their lengths:
C1: S2 1.793, H9 1.086, H10 1.089, H11 1.086
S2: C1 1.793, O3 1.480, C4 1.837
O3: S2 1.480
C4: S2 1.837, F5 1.373, C6 1.520, H12 1.092
F5: C4 1.373
C6: C4 1.520, C7 1.460, H13 1.088, H14 1.091
C7: C6 1.460, N8 1.156
N8: C7 1.156

Double bond: S2=O3
Triple bond: C7#N8

SMILES: C[S@@](=O)[C@H](F)CC#N